Electron affinities of radicals (calculated, isolated molecules, 298.15 K, ±0.5 kcal/mol):

radical: anion; electron affinity (kcal/mol)
COC(=O)[CH]NC(=O)CCO: COC(=O)[CH-]NC(=O)CCO; 43.9
COC(=O)C[N]C(=O)CCO: COC(=O)C[N-]C(=O)CCO; 75.1
COC(=O)CNC(=O)[CH]CO: COC(=O)CNC(=O)[CH-]CO; 43.0
COC(=O)[CH]NC(=O)CCc1ccccc1: COC(=O)[CH-]NC(=O)CCc1ccccc1; 41.3
COC(=O)C[N]C(=O)CCc1ccccc1: COC(=O)C[N-]C(=O)CCc1ccccc1; 69.2
COC(=O)CNC(=O)[CH]Cc1ccccc1: COC(=O)CNC(=O)[CH-]Cc1ccccc1; 40.7
COC(=O)[CH]NC(=O)CF: COC(=O)[CH-]NC(=O)CF; 41.3
COC(=O)C[N]C(=O)CF: COC(=O)C[N-]C(=O)CF; 73.5
COC(=O)CNC(=O)[CH]F: COC(=O)CNC(=O)[CH-]F; 36.0
COC(=O)[CH]NC(=O)CN: COC(=O)[CH-]NC(=O)CN; 38.2
COC(=O)C[N]C(=O)CN: COC(=O)C[N-]C(=O)CN; 69.7
COC(=O)CNC(=O)[CH]N: COC(=O)CNC(=O)[CH-]N; 25.2
COC(=O)[CH]NC(=O)CNC(C)=O: COC(=O)[CH-]NC(=O)CNC(C)=O; 45.1
COC(=O)C[N]C(=O)CNC(C)=O: COC(=O)C[N-]C(=O)CNC(C)=O; 78.7
COC(=O)CNC(=O)[CH]NC(C)=O: COC(=O)CNC(=O)[CH-]NC(C)=O; 36.7
COC(=O)CNC(=O)C[N]C(C)=O: COC(=O)CNC(=O)C[N-]C(C)=O; 76.9
[CH2]C(=O)NCC(=O)NCC(=O)OC: [CH2-]C(=O)NCC(=O)NCC(=O)OC; 50.0
COC(=O)[CH]NC(=O)CN[N+](=O)[O-]: COC(=O)[CH-]NC(=O)CN[N+](=O)[O-]; 50.7
COC(=O)C[N]C(=O)CN[N+](=O)[O-]: COC(=O)C[N-]C(=O)CN[N+](=O)[O-]; 84.5
COC(=O)CNC(=O)[CH]N[N+](=O)[O-]: COC(=O)CNC(=O)[CH-]N[N+](=O)[O-]; 48.4
COC(=O)[CH]NC(=O)CO: COC(=O)[CH-]NC(=O)CO; 44.3
COC(=O)C[N]C(=O)CO: COC(=O)C[N-]C(=O)CO; 75.2
COC(=O)CNC(=O)[CH]O: COC(=O)CNC(=O)[CH-]O; 25.4
COC(=O)CNC(=O)C[O]: COC(=O)CNC(=O)C[O-]; 60.9
COC(=O)[CH]NC(=O)COO: COC(=O)[CH-]NC(=O)COO; 47.9
COC(=O)C[N]C(=O)COO: COC(=O)C[N-]C(=O)COO; 82.2
COC(=O)CNC(=O)CO[O]: COC(=O)CNC(=O)CO[O-]; 40.8
COC(=O)[CH]NC(=O)COP(=O)(OC)OC: COC(=O)[CH-]NC(=O)COP(=O)(OC)OC; 45.7
COC(=O)C[N]C(=O)COP(=O)(OC)OC: COC(=O)C[N-]C(=O)COP(=O)(OC)OC; 78.2
COC(=O)CNC(=O)[CH]OP(=O)(OC)OC: COC(=O)CNC(=O)[CH-]OP(=O)(OC)OC; 42.2
COC(=O)CNC(=O)COS([O])(=O)=O: COC(=O)CNC(=O)COS(=O)(=O)[O-]; 122.8
COC(=O)[CH]NC(=O)CS: COC(=O)[CH-]NC(=O)CS; 44.2
COC(=O)C[N]C(=O)CS: COC(=O)C[N-]C(=O)CS; 75.2
COC(=O)CNC(=O)[CH]S: COC(=O)CNC(=O)[CH-]S; 39.2
COC(=O)CNC(=O)C[S]: COC(=O)CNC(=O)C[S-]; 61.3
COC(=O)[CH]NC(=O)CS(C)(=O)=O: COC(=O)[CH-]NC(=O)CS(C)(=O)=O; 49.5
COC(=O)C[N]C(=O)CS(C)(=O)=O: COC(=O)C[N-]C(=O)CS(C)(=O)=O; 83.3
COC(=O)CNC(=O)[CH]S(C)(=O)=O: COC(=O)CNC(=O)[CH-]S(C)(=O)=O; 70.7
[CH2]S(=O)(=O)CC(=O)NCC(=O)OC: [CH2-]S(=O)(=O)CC(=O)NCC(=O)OC; 59.7